Computed bond lengths and angles (gas phase, atoms numbered as in the SMILES, hydrogens last)

Nc1nnn(CCO)n1:

bond	length (Å)
N1-C2	1.371
C2:N3	1.348
N3:N4	1.317
N4:N5	1.308
N5-C6	1.452
C6-C7	1.519
C7-O8	1.408
N5:N9	1.337
N9:C2	1.329
N1-H10	1.006
N1-H11	1.005
C6-H12	1.087
C6-H13	1.089
C7-H14	1.088
C7-H15	1.094
O8-H16	0.964

angle	value (degrees)
N1-C2-N3	123.1
N1-C2-N9	124.1
N3-C2-N9	112.8
C2-N3-N4	105.7
N3-N4-N5	106.6
N4-N5-C6	123.4
N4-N5-N9	114.0
C6-N5-N9	122.6
N5-C6-C7	110.9
C6-C7-O8	112.6
N5-N9-C2	100.9

CSCNC(=O)NC[N+](=O)[O-]:

bond	length (Å)
C1-S2	1.803
S2-C3	1.805
C3-N4	1.444
N4-C5	1.362
C5=O6	1.215
C5-N7	1.396
N7-C8	1.407
C8-N9	1.530
N9=O10	1.219
N9-O11	1.216
C1-H12	1.087
C1-H13	1.087
C1-H14	1.087
C3-H15	1.086
C3-H16	1.088
N4-H17	1.005
N7-H18	1.006
C8-H19	1.085
C8-H20	1.083

angle	value (degrees)
C1-S2-C3	99.4
S2-C3-N4	114.1
C3-N4-C5	120.3
N4-C5-O6	124.4
N4-C5-N7	114.2
O6-C5-N7	121.3
C5-N7-C8	116.3
N7-C8-N9	112.9
C8-N9-O10	118.2
C8-N9-O11	115.6
O10-N9-O11	126.2

O=S(=O)(N[C@H]1C[C@H]2OCN[C@H]21)[C@@H]1CC[C@H]2CNCS[C@H]2OC1:

bond	length (Å)
O1=S2	1.431
S2=O3	1.433
S2-N4	1.649
N4-C5	1.453
C5-C6	1.544
C6-C7	1.547
C7-O8	1.417
O8-C9	1.413
C9-N10	1.460
N10-C11	1.458
S2-C12	1.783
C12-C13	1.531
C13-C14	1.532
C14-C15	1.537
C15-C16	1.532
C16-N17	1.455
N17-C18	1.437
C18-S19	1.829
S19-C20	1.808
C20-O21	1.417
O21-C22	1.415
C11-C5	1.548
C22-C12	1.530
C11-C7	1.540
C20-C15	1.526
N4-H23	1.016
C5-H24	1.087
C6-H25	1.088
C6-H26	1.087
C7-H27	1.088
C9-H28	1.099
C9-H29	1.087
N10-H30	1.011
C11-H31	1.089
C12-H32	1.094
C13-H33	1.090
C13-H34	1.093
C14-H35	1.093
C14-H36	1.091
C15-H37	1.094
C16-H38	1.091
C16-H39	1.093
N17-H40	1.012
C18-H41	1.087
C18-H42	1.089
C20-H43	1.093
C22-H44	1.086
C22-H45	1.094

angle	value (degrees)
O1-S2-O3	120.7
O1-S2-N4	106.6
O1-S2-C12	107.6
O3-S2-N4	109.2
O3-S2-C12	107.8
N4-S2-C12	103.7
S2-N4-C5	117.6
N4-C5-C6	115.3
N4-C5-C11	117.9
C6-C5-C11	89.4
C5-C6-C7	88.8
C6-C7-O8	115.6
C6-C7-C11	89.6
O8-C7-C11	107.6

C=Cc1ccc(CN)s1:

bond	length (Å)
C1=C2	1.337
C2-C3	1.452
C3:C4	1.371
C4:C5	1.421
C5:C6	1.367
C6-C7	1.501
C7-N8	1.463
C6:S9	1.726
S9:C3	1.728
C1-H10	1.082
C1-H11	1.079
C2-H12	1.084
C4-H13	1.080
C5-H14	1.080
C7-H15	1.090
C7-H16	1.090
N8-H17	1.012
N8-H18	1.012

angle	value (degrees)
C1-C2-C3	125.9
C2-C3-C4	126.7
C2-C3-S9	122.9
C4-C3-S9	110.4
C3-C4-C5	113.2
C4-C5-C6	113.1
C5-C6-C7	128.1
C5-C6-S9	110.7
C7-C6-S9	121.1
C6-C7-N8	115.6
C6-S9-C3	92.6